## Computed proton affinities (isolated molecules, 298.15 K, machine-learned potential, ±0.4 kcal/mol)

### Fc1cc(Br)[nH]n1

| ion formed | atom | proton affinity (kcal/mol) |
| --- | --- | --- |
| Fc1cc(Br)[nH][nH+]1 | N | 202.0 |

### Fc1cc(S)[nH]n1

| ion formed | atom | proton affinity (kcal/mol) |
| --- | --- | --- |
| Fc1cc(S)[nH][nH+]1 | N | 205.0 |
| Fc1cc([SH2+])[nH]n1 | S | 170.5 |

### Fc1cc[nH]n1

| ion formed | atom | proton affinity (kcal/mol) |
| --- | --- | --- |
| Fc1cc[nH][nH+]1 | N | 204.7 |

### Fc1ccn[nH]1

| ion formed | atom | proton affinity (kcal/mol) |
| --- | --- | --- |
| Fc1cc[nH+][nH]1 | N | 208.4 |

### N#Cc1cc(F)n[nH]1

| ion formed | atom | proton affinity (kcal/mol) |
| --- | --- | --- |
| N#Cc1cc(F)[nH+][nH]1 | N | 190.9 |
| [NH+]#Cc1cc(F)n[nH]1 | N | 179.8 |

### N#Cc1ccn[nH]1

| ion formed | atom | proton affinity (kcal/mol) |
| --- | --- | --- |
| N#Cc1cc[nH+][nH]1 | N | 198.8 |
| [NH+]#Cc1ccn[nH]1 | N | 184.7 |

### NC(=O)c1cc[nH]n1

| ion formed | atom | proton affinity (kcal/mol) |
| --- | --- | --- |
| NC(=[OH+])c1cc[nH]n1 | O | 215.3 |
| NC(=O)c1cc[nH][nH+]1 | N | 210.6 |

### NCc1cc(O)n[nH]1

| ion formed | atom | proton affinity (kcal/mol) |
| --- | --- | --- |
| NCc1cc(O)[nH+][nH]1 | N | 222.6 |
| [NH3+]Cc1cc(O)n[nH]1 | N | 211.1 |

### NCc1ccn[nH]1

| ion formed | atom | proton affinity (kcal/mol) |
| --- | --- | --- |
| NCc1cc[nH+][nH]1 | N | 223.4 |
| [NH3+]Cc1ccn[nH]1 | N | 211.0 |

### Nc1cc(Br)[nH]n1

| ion formed | atom | proton affinity (kcal/mol) |
| --- | --- | --- |
| Nc1cc(Br)[nH][nH+]1 | N | 217.3 |
| [NH3+]c1cc(Br)[nH]n1 | N | 207.3 |

### Nc1cc(CF)n[nH]1

| ion formed | atom | proton affinity (kcal/mol) |
| --- | --- | --- |
| Nc1cc(CF)[nH+][nH]1 | N | 222.3 |
| [NH3+]c1cc(CF)n[nH]1 | N | 195.6 |

### Nc1cc(Cl)[nH]n1

| ion formed | atom | proton affinity (kcal/mol) |
| --- | --- | --- |
| Nc1cc(Cl)[nH][nH+]1 | N | 216.8 |
| [NH3+]c1cc(Cl)[nH]n1 | N | 206.8 |